## Vibrations, calculated (isolated molecules, harmonic)

### CC(C)[C@@H]1CNC1=O, C6H11NO

Frequencies (harmonic, cm-1): 71, 115, 150, 215, 232, 262, 316, 352, 414, 464, 533, 686, 758, 824, 918, 920, 940, 980, 996, 1003, 1078, 1149, 1164, 1185, 1194, 1214, 1229, 1288, 1304, 1356, 1394, 1405, 1408, 1425, 1496, 1498, 1511, 1520, 1532, 1845, 3009, 3028, 3032, 3056, 3074, 3100, 3104, 3111, 3114, 3131, 3628
Zero-point energy: 104.0 kcal/mol
Entropy at 298.15 K (vibrations below 60 cm^-1 counted as 60): 379.1 J/(mol K)
Rotational constants (GHz): 3.182, 1.694, 1.177

### NS(=O)(=O)/C(=N/O)[C@@H]1CCC[C@H]2CS[C@@H](CO)[C@@H]21, C10H18N2O4S2

Frequencies (harmonic, cm-1): 44, 61, 68, 96, 116, 127, 154, 174, 190, 200, 222, 241, 256, 283, 298, 332, 363, 364, 370, 391, 418, 442, 465, 467, 479, 505, 511, 535, 587, 605, 628, 666, 692, 729, 746, 767, 844, 857, 878, 882, 900, 936, 956, 977, 998, 1004, 1053, 1065, 1081, 1096, 1103, 1108, 1123, 1130, 1145, 1171, 1198, 1204, 1217, 1235, 1250, 1269, 1278, 1296, 1323, 1332, 1349, 1358, 1369, 1381, 1393, 1398, 1399, 1405, 1418, 1425, 1429, 1486, 1490, 1497, 1512, 1518, 1603, 1654, 3006, 3008, 3013, 3030, 3049, 3057, 3061, 3070, 3078, 3081, 3102, 3109, 3120, 3123, 3538, 3650, 3741, 3826
Zero-point energy: 186.2 kcal/mol
Entropy at 298.15 K (vibrations below 60 cm^-1 counted as 60): 558.7 J/(mol K)
Rotational constants (GHz): 0.533, 0.284, 0.245

### C=CCOCOCF, C5H9FO2

Frequencies (harmonic, cm-1): 42, 66, 89, 115, 185, 259, 374, 427, 452, 495, 638, 665, 921, 956, 960, 970, 996, 1026, 1034, 1095, 1161, 1180, 1198, 1224, 1304, 1316, 1321, 1350, 1388, 1441, 1457, 1464, 1509, 1517, 1534, 1694, 3050, 3055, 3065, 3112, 3120, 3142, 3143, 3163, 3237
Zero-point energy: 88.5 kcal/mol
Entropy at 298.15 K (vibrations below 60 cm^-1 counted as 60): 392.2 J/(mol K)
Rotational constants (GHz): 3.773, 1.130, 1.092

### CC(C)(C)COC(=N)CC(F)F, C8H15F2NO

Frequencies (harmonic, cm-1): 23, 38, 60, 70, 108, 155, 189, 226, 259, 264, 266, 295, 336, 356, 394, 412, 437, 462, 520, 564, 616, 702, 778, 857, 907, 937, 941, 953, 958, 958, 964, 1033, 1061, 1083, 1093, 1114, 1126, 1153, 1241, 1244, 1260, 1310, 1314, 1325, 1377, 1401, 1402, 1405, 1424, 1434, 1448, 1469, 1486, 1492, 1494, 1502, 1513, 1517, 1529, 1718, 3027, 3029, 3033, 3046, 3075, 3095, 3102, 3104, 3106, 3110, 3117, 3120, 3121, 3142, 3534
Zero-point energy: 144.0 kcal/mol
Entropy at 298.15 K (vibrations below 60 cm^-1 counted as 60): 488.1 J/(mol K)
Rotational constants (GHz): 1.574, 0.441, 0.403

### CN(/C=C/C(C)(C)C)CS(C)(=O)=O, C9H19NO2S

Frequencies (harmonic, cm-1): 31, 34, 50, 110, 130, 152, 193, 216, 234, 243, 255, 274, 277, 296, 312, 320, 334, 348, 364, 401, 434, 460, 481, 514, 520, 583, 675, 779, 788, 827, 887, 929, 942, 950, 960, 969, 972, 974, 992, 1050, 1054, 1110, 1153, 1164, 1196, 1225, 1244, 1279, 1311, 1319, 1342, 1354, 1371, 1386, 1397, 1400, 1408, 1427, 1444, 1460, 1462, 1471, 1486, 1490, 1490, 1494, 1510, 1510, 1522, 1527, 1711, 3020, 3022, 3023, 3028, 3052, 3056, 3090, 3098, 3099, 3102, 3105, 3107, 3110, 3120, 3143, 3156, 3164, 3171, 3171
Zero-point energy: 174.1 kcal/mol
Entropy at 298.15 K (vibrations below 60 cm^-1 counted as 60): 519.8 J/(mol K)
Rotational constants (GHz): 1.367, 0.338, 0.315

### CN(/C=C\C(C)(C)C)CS(C)(=O)=O, C9H19NO2S

Frequencies (harmonic, cm-1): 27, 56, 64, 77, 138, 159, 180, 191, 198, 223, 248, 261, 278, 285, 293, 310, 343, 366, 381, 382, 417, 458, 469, 526, 579, 684, 717, 759, 776, 811, 873, 923, 938, 947, 955, 965, 969, 971, 992, 1053, 1056, 1078, 1150, 1154, 1179, 1234, 1245, 1254, 1272, 1309, 1329, 1348, 1364, 1379, 1398, 1404, 1422, 1445, 1450, 1459, 1466, 1470, 1484, 1489, 1490, 1505, 1508, 1514, 1518, 1526, 1700, 2986, 2996, 3026, 3030, 3038, 3066, 3093, 3102, 3103, 3107, 3110, 3115, 3116, 3121, 3142, 3146, 3170, 3173, 3189
Zero-point energy: 173.9 kcal/mol
Entropy at 298.15 K (vibrations below 60 cm^-1 counted as 60): 524.3 J/(mol K)
Rotational constants (GHz): 1.443, 0.348, 0.335